Calculated proton affinities (isolated molecules, 298.15 K, ±0.5 kcal/mol)

**OCCC(Cl)Cc1cccs1**

{"ion_formed": "[OH2+]CCC(Cl)Cc1cccs1", "atom": "O", "proton_affinity_kcal_per_mol": 201.5}

**OCCC(Cl)Cl**

{"ion_formed": "[OH2+]CCC(Cl)Cl", "atom": "O", "proton_affinity_kcal_per_mol": 188.6}

**C#CC(F)COC**

{"ion_formed": "C#CC(F)C[OH+]C", "atom": "O", "proton_affinity_kcal_per_mol": 190.1}

**C#CC(F)Cc1ccc(OC)cc1**

{"ion_formed": "C#CC(F)Cc1ccc([OH+]C)cc1", "atom": "O", "proton_affinity_kcal_per_mol": 189.3}